# Tautomers (calculated, isolated molecules, 298.15 K, ±0.2 to 0.7 kcal/mol)

tautomer A: tautomer B, ΔH (A to B) (kcal/mol), ΔG (A to B) (kcal/mol)
- O=CCOC(=O)OCCc1ccccc1: O=C(OC=CO)OCCc1ccccc1, 7.0, 6.7
- CC(=O)NC1CCN(F)C1: C=C(O)NC1CCN(F)C1, 25.4, 26.5
- CC(=O)NC1CCN(F)C1: CC(O)=NC1CCN(F)C1, 13.4, 13.5
- O=C(O)CP: OC(O)=CP, 20.3, 20.8
- CC(=O)N=CBr: C=C(O)N=CBr, 16.4, 17.2